A distorted molecule, computed positions (Å), relaxed positions (Å), forces (eV/Å, ±0.009) and work on the way back, half of force times distance (eV). Atoms in the order of the SMILES, hydrogens last

**C=CC/C=N/CC(F)F**

atom x y z x0 y0 z0 Fx Fy Fz work
C1 -0.45 -2.82 1.96 -0.45 -2.82 1.96 -0.01 0.01 -0.01 0.00
C2 0.13 -2.09 1.01 0.13 -2.09 1.01 -0.03 -0.02 -0.01 0.00
C3 -0.56 -1.62 -0.23 -0.56 -1.62 -0.23 -0.03 -0.01 0.03 0.00
C4 -0.64 -0.12 -0.26 -0.64 -0.12 -0.26 0.01 0.02 -0.02 0.00
N5 -0.05 0.56 -1.15 -0.05 0.56 -1.15 0.00 0.01 0.04 0.00
C6 -0.15 2.00 -1.04 -0.15 2.00 -1.04 -0.24 0.07 -0.44 0.00
C7 1.24 2.58 -0.89 1.24 2.58 -0.89 -1.57 0.72 -3.90 0.00
F8 1.17 3.93 -0.92 1.17 3.93 -0.92 -0.15 0.56 -0.29 0.00
F9 1.71 2.26 0.22 1.75 2.23 0.32 2.14 -1.42 4.99 0.31
H10 0.09 -3.13 2.85 0.09 -3.13 2.85 0.01 -0.01 0.01 0.00
H11 -1.48 -3.13 1.88 -1.48 -3.13 1.88 0.01 0.00 0.00 0.00
H12 1.17 -1.78 1.13 1.17 -1.78 1.13 0.02 0.00 0.00 0.00
H13 -1.58 -2.03 -0.26 -1.58 -2.03 -0.26 0.02 0.01 -0.01 0.00
H14 -0.03 -1.94 -1.12 -0.03 -1.94 -1.12 0.00 0.00 -0.01 0.00
H15 -1.21 0.36 0.55 -1.21 0.36 0.55 -0.01 0.00 0.00 0.00
H16 -0.75 2.34 -0.20 -0.75 2.34 -0.20 0.01 0.01 0.03 0.00
H17 -0.57 2.40 -1.97 -0.57 2.40 -1.97 -0.07 -0.04 0.00 0.00
H18 1.93 2.24 -1.66 1.93 2.24 -1.66 -0.12 0.10 -0.42 0.00

Sum of the work: 0.31 eV. Energy above the relaxed shape: 0.27 eV